## Enthalpies of isomers, calculated (gas phase, 298.15 K)

### C10H15N5OS (±1.1 kJ/mol)

| isomer | ΔH relative to the lowest isomer listed (kJ/mol) |
| --- | --- |
| Nc1nnsc1NC(=O)N[C@H]1CC[C@@H]2CC[C@H]21 | 83 |
| Nc1nnsc1NC(=O)N[C@H]1CC[C@@H]2CC[C@@H]21 | 0 |
| Nc1nnsc1NC(=O)N[C@H]1CC[C@H]2CC[C@H]21 | 0 |

### C13H10F3N (±1.1 kJ/mol)

| isomer | ΔH relative to the lowest isomer listed (kJ/mol) |
| --- | --- |
| N#Cc1ccc(/C=C\[C@H]2C[C@H]2C(F)(F)F)cc1 | 8 |
| N#Cc1ccc(/C=C\[C@H]2C[C@@H]2C(F)(F)F)cc1 | 8 |
| N#Cc1ccc(/C=C/[C@H]2C[C@H]2C(F)(F)F)cc1 | 3 |
| N#Cc1ccc(/C=C/[C@H]2C[C@@H]2C(F)(F)F)cc1 | 0 |

### C10H12OS (±0.9 kJ/mol)

| isomer | ΔH relative to the lowest isomer listed (kJ/mol) |
| --- | --- |
| C/C=C\c1cccc([S@](C)=O)c1 | 8 |
| C/C=C/c1cccc([S@](C)=O)c1 | 0 |

### C7H7NO2S (±2 kJ/mol)

| isomer | ΔH relative to the lowest isomer listed (kJ/mol) |
| --- | --- |
| C=Cc1csc(OC(C)=O)n1 | 61 |
| CC(=O)Oc1ccc(S)nc1 | 11 |
| COC(=O)c1cccnc1S | 10 |
| CC(=O)Oc1ncccc1S | 0 |

### C8H13N (±0.8 kJ/mol)

| isomer | ΔH relative to the lowest isomer listed (kJ/mol) |
| --- | --- |
| C/C=C\C=N/C1CCC1 | 23 |
| C/C=C/C=N\C1CCC1 | 14 |
| C/C=C\C=N\C1CCC1 | 8 |
| C/C=C/C=N/C1CCC1 | 0 |

### C5H8FNO4 (±2 kJ/mol)

| isomer | ΔH relative to the lowest isomer listed (kJ/mol) |
| --- | --- |
| C[C@H](C[N+](=O)[O-])OC(=O)CF | 340 |
| COC(=O)[C@H](N)C(=O)OCF | 77 |
| CC(=O)OCOC(=O)[C@H](N)F | 42 |
| CC(=O)NCOC(=O)[C@H](O)F | 22 |
| COC(=O)N[C@H](CF)C(=O)O | 3 |
| CC(=O)OCNC(=O)OCF | 0 |

### C4H7N3S (±1.5 kJ/mol)

| isomer | ΔH relative to the lowest isomer listed (kJ/mol) |
| --- | --- |
| CCCc1nnns1 | 93 |
| CN(C)c1ncsn1 | 0 |

### C15H11N5O (±4 kJ/mol)

| isomer | ΔH relative to the lowest isomer listed (kJ/mol) |
| --- | --- |
| c1nnc2cc(CCc3ccc4nonc4c3)ccc2n1 | 260 |
| O=C(c1cnnnc1)[C@H](c1ccccc1)c1cnccn1 | 184 |
| C#Cc1c(NC(=O)n2nccn2)cc2ccncc2c1C | 105 |
| O[C@H](c1c[nH]c2cnccc12)c1nccc2ccnnc12 | 44 |
| Cc1cc2ccc3cncc(Oc4cn[nH]n4)c3c2cn1 | 29 |
| N#Cc1c(OCc2cccc(N)c2)cnc2cncnc12 | 0 |